Conformers, calculated (gas phase, atoms numbered as in the SMILES, hydrogens last, ±0.4 kJ/mol):

C/C=C(/O)CC=O

conformer  shape                                                                                   energy above the lowest (kJ/mol)
1          C2-C3-O4-H12 141°; C2-C3-C5-C6 -133°; C3-C5-C6-O7 -15°; hydrogen bond O4-H···O7 1.95 Å  0.00
2          C2-C3-O4-H12 -4°; C2-C3-C5-C6 93°; C3-C5-C6-O7 -131°                                    0.79
3          C2-C3-O4-H12 0°; C2-C3-C5-C6 113°; C3-C5-C6-O7 142°                                     2.76
4          C2-C3-O4-H12 6°; C2-C3-C5-C6 -92°; C3-C5-C6-O7 8°                                       4.92
5          C2-C3-O4-H12 155°; C2-C3-C5-C6 83°; C3-C5-C6-O7 -129°                                   11.69

C/C=C(\O)CC=O

conformer  shape                                                                                  energy above the lowest (kJ/mol)
1          C2-C3-O4-H12 -146°; C2-C3-C5-C6 133°; C3-C5-C6-O7 20°; hydrogen bond O4-H···O7 1.94 Å  0.00
2          C2-C3-O4-H12 -4°; C2-C3-C5-C6 111°; C3-C5-C6-O7 -137°                                  5.60
3          C2-C3-O4-H12 0°; C2-C3-C5-C6 113°; C3-C5-C6-O7 144°                                    6.11
4          C2-C3-O4-H12 -178°; C2-C3-C5-C6 -18°; C3-C5-C6-O7 122°                                 14.77

C/C=C(/O)CCC#N

conformer  shape                                                  energy above the lowest (kJ/mol)
1          C2-C3-O4-H13 -3°; C2-C3-C5-C6 107°; C3-C5-C6-C7 -65°   0.00
2          C2-C3-O4-H13 0°; C2-C3-C5-C6 114°; C3-C5-C6-C7 178°    1.85
3          C2-C3-O4-H13 -6°; C2-C3-C5-C6 82°; C3-C5-C6-C7 58°     9.31
4          C2-C3-O4-H13 148°; C2-C3-C5-C6 102°; C3-C5-C6-C7 -69°  12.70

C/C=C(\O)CCC#N

conformer  shape                                                  energy above the lowest (kJ/mol)
1          C2-C3-O4-H13 3°; C2-C3-C5-C6 -116°; C3-C5-C6-C7 64°    0.00
2          C2-C3-O4-H13 0°; C2-C3-C5-C6 118°; C3-C5-C6-C7 -179°   0.85
3          C2-C3-O4-H13 -168°; C2-C3-C5-C6 112°; C3-C5-C6-C7 67°  5.43
4          C2-C3-O4-H13 1°; C2-C3-C5-C6 -2°; C3-C5-C6-C7 -67°     5.92
5          C2-C3-O4-H13 179°; C2-C3-C5-C6 0°; C3-C5-C6-C7 179°    9.71

C/C=C(/O)CCCO

conformer  shape                                                                                                                        energy above the lowest (kJ/mol)
1          C2-C3-O4-H13 2°; C2-C3-C5-C6 -90°; C3-C5-C6-C7 -51°; C5-C6-C7-O8 -56°; C6-C7-O8-H20 76°                                      0.00
2          C2-C3-O4-H13 -169°; C2-C3-C5-C6 99°; C3-C5-C6-C7 50°; C5-C6-C7-O8 52°; C6-C7-O8-H20 172°; hydrogen bond O4-H···O8 1.97 Å     1.04
3          C2-C3-O4-H13 1°; C2-C3-C5-C6 95°; C3-C5-C6-C7 71°; C5-C6-C7-O8 -72°; C6-C7-O8-H20 66°                                        3.31
4          C2-C3-O4-H13 -1°; C2-C3-C5-C6 111°; C3-C5-C6-C7 -65°; C5-C6-C7-O8 -61°; C6-C7-O8-H20 179°                                    3.64
5          C2-C3-O4-H13 -169°; C2-C3-C5-C6 117°; C3-C5-C6-C7 102°; C5-C6-C7-O8 -63°; C6-C7-O8-H20 169°; hydrogen bond O4-H···O8 1.82 Å  5.00

C/C=C(\O)CCCO

conformer  shape                                                                                                                        energy above the lowest (kJ/mol)
1          C2-C3-O4-H13 -172°; C2-C3-C5-C6 103°; C3-C5-C6-C7 50°; C5-C6-C7-O8 51°; C6-C7-O8-H20 172°; hydrogen bond O4-H···O8 1.94 Å    0.00
2          C2-C3-O4-H13 172°; C2-C3-C5-C6 -104°; C3-C5-C6-C7 -49°; C5-C6-C7-O8 -48°; C6-C7-O8-H20 -61°; hydrogen bond O4-H···O8 1.92 Å  1.31
3          C2-C3-O4-H13 -169°; C2-C3-C5-C6 118°; C3-C5-C6-C7 99°; C5-C6-C7-O8 -63°; C6-C7-O8-H20 170°; hydrogen bond O4-H···O8 1.81 Å   1.44
4          C2-C3-O4-H13 -167°; C2-C3-C5-C6 116°; C3-C5-C6-C7 89°; C5-C6-C7-O8 -64°; C6-C7-O8-H20 -74°; hydrogen bond O4-H···O8 1.81 Å   2.59
5          C2-C3-O4-H13 1°; C2-C3-C5-C6 105°; C3-C5-C6-C7 74°; C5-C6-C7-O8 -76°; C6-C7-O8-H20 62°                                       6.39